**Bonds broken and formed, computed (gas phase, 298.15 K, bond dissociation enthalpies in kcal/mol, from a machine-learned potential, ±0.5 kcal/mol)**

C#CCCC(N)=O + Cl -> C#CCCC(=O)Cl + N
Broken: C-N in C#CCCC(N)=O 98.8, Cl-H in Cl 103.0
Formed: C-Cl in C#CCCC(=O)Cl 84.4, N-H in N 107.2
ΔH = 201.8 - 191.6 = 10.2 kcal/mol

CC(=O)NCC(N)=O + C -> CNC(=O)CNC(C)=O + [H][H]
Broken: N-H in CC(=O)NCC(N)=O 113.8, C-H in C 104.7
Formed: N-C in CNC(=O)CNC(C)=O 96.6, H-H in [H][H] 104.1
ΔH = 218.5 - 200.7 = 17.8 kcal/mol

CC(C)(C)CC(N)=O + Cl -> NC(=O)Cl + CC(C)(C)C
Broken: C-C in CC(C)(C)CC(N)=O 87.1, Cl-H in Cl 103.0
Formed: C-Cl in NC(=O)Cl 84.4, C-H in CC(C)(C)C 102.5
ΔH = 190.1 - 186.9 = 3.2 kcal/mol